## Bond strengths (computed, gas phase, 298.15 K, some bonds left out, ±2 kJ/mol)

### C=CC=C(C=O)B(O)O

bond	radicals formed	bond dissociation enthalpy (kJ/mol)
C-H	C=CC=C([C]=O)B(O)O + [H] (hydrogen atom)	355
C-C	C=CC=[C]B(O)O + [CH]=O (formyl radical)	406
C-H	C=[C]C=C(C=O)B(O)O + [H] (hydrogen atom)	409
C-H	C=C[C]=C(C=O)B(O)O + [H] (hydrogen atom)	425
C-H	[CH]=CC=C(C=O)B(O)O + [H] (hydrogen atom)	468
C-C	[CH]=C (vinyl radical) + [CH]=C(C=O)B(O)O	487
O-H	C=CC=C(C=O)B([O])O + [H] (hydrogen atom)	489
C-B	C=CC=[C]C=O + O[B]O	516
B-O	C=CC=C([B]O)C=O + [OH] (hydroxyl radical)	629

### C=CC=C(C=O)C(=O)C(=O)OC

bond	radicals formed	bond dissociation enthalpy (kJ/mol)
C-C	C=CC=C([C]=O)C=O + CO[C]=O	328
C-O	C=CC=C(C=O)C(=O)[C]=O + C[O] (methoxy radical)	374
C-H	C=CC=C([C]=O)C(=O)C(=O)OC + [H] (hydrogen atom)	380
C-C	C=CC=[C]C(=O)C(=O)OC + [CH]=O (formyl radical)	399
C-C	C=CC=[C]C=O + COC(=O)[C]=O	402
C-H	C=[C]C=C(C=O)C(=O)C(=O)OC + [H] (hydrogen atom)	403
C-H	[CH2]OC(=O)C(=O)C(C=O)=CC=C + [H] (hydrogen atom)	419
C-H	C=C[C]=C(C=O)C(=O)C(=O)OC + [H] (hydrogen atom)	433
C-H	[CH]=CC=C(C=O)C(=O)C(=O)OC + [H] (hydrogen atom)	472
C-C	[CH]=C (vinyl radical) + [CH]=C(C=O)C(=O)C(=O)OC	497

### C=CC=C(C=O)C(=O)c1ccc([N+](=O)[O-])cc1

bond	radicals formed	bond dissociation enthalpy (kJ/mol)
C-H	C=CC=C([C]=O)C(=O)c1ccc([N+](=O)[O-])cc1 + [H] (hydrogen atom)	378
C-C	C=CC=[C]C(=O)c1ccc([N+](=O)[O-])cc1 + [CH]=O (formyl radical)	385
C-C	C=CC=C([C]=O)C=O + O=[N+]([O-])c1cc[c]cc1	400
C-C	C=CC=[C]C=O + O=[C]c1ccc([N+](=O)[O-])cc1	401
C-H	C=[C]C=C(C=O)C(=O)c1ccc([N+](=O)[O-])cc1 + [H] (hydrogen atom)	408
C-H	C=C[C]=C(C=O)C(=O)c1ccc([N+](=O)[O-])cc1 + [H] (hydrogen atom)	429
C-H	[CH]=CC=C(C=O)C(=O)c1ccc([N+](=O)[O-])cc1 + [H] (hydrogen atom)	469
C-H	C=CC=C(C=O)C(=O)c1[c]cc([N+](=O)[O-])cc1 + [H] (hydrogen atom)	475
C-H	C=CC=C(C=O)C(=O)c1c[c]c([N+](=O)[O-])cc1 + [H] (hydrogen atom)	484
C-C	[CH]=C (vinyl radical) + [CH]=C(C=O)C(=O)c1ccc([N+](=O)[O-])cc1	494

### C=CC=C(C=O)C(C)(C)C

bond	radicals formed	bond dissociation enthalpy (kJ/mol)
C-C	C=CC=C(C=O)[C](C)C + [CH3] (methyl radical)	296
C-H	C=CC=C([C]=O)C(C)(C)C + [H] (hydrogen atom)	365
C-C	C=CC=[C]C(C)(C)C + [CH]=O (formyl radical)	383
C-H	C=[C]C=C(C=O)C(C)(C)C + [H] (hydrogen atom)	402
C-C	C=CC=[C]C=O + C[C](C)C (tert-butyl radical)	403
C-H	C=C[C]=C(C=O)C(C)(C)C + [H] (hydrogen atom)	409
C-H	[CH2]C(C)(C)C(C=O)=CC=C + [H] (hydrogen atom)	427
C-H	[CH]=CC=C(C=O)C(C)(C)C + [H] (hydrogen atom)	469
C-C	[CH]=C (vinyl radical) + [CH]=C(C=O)C(C)(C)C	474

### C=CC=C(C=O)C(C)=O

bond	radicals formed	bond dissociation enthalpy (kJ/mol)
C-C	C=CC=C([C]=O)C=O + [CH3] (methyl radical)	350
C-H	C=CC=C([C]=O)C(C)=O + [H] (hydrogen atom)	373
C-C	C=CC=[C]C(C)=O + [CH]=O (formyl radical)	397
C-C	C=CC=[C]C=O + C[C]=O (acetyl radical)	398
C-H	C=[C]C=C(C=O)C(C)=O + [H] (hydrogen atom)	400
C-H	[CH2]C(=O)C(C=O)=CC=C + [H] (hydrogen atom)	405
C-H	C=C[C]=C(C=O)C(C)=O + [H] (hydrogen atom)	426
C-H	[CH]=CC=C(C=O)C(C)=O + [H] (hydrogen atom)	468
C-C	[CH]=C (vinyl radical) + [CH]=C(C=O)C(C)=O	489

### C=CC=C(C=O)C(C)C

bond	radicals formed	bond dissociation enthalpy (kJ/mol)
C-C	C=CC=C([CH]C)C=O + [CH3] (methyl radical)	302
C-H	C=CC=C(C=O)[C](C)C + [H] (hydrogen atom)	352
C-H	C=CC=C([C]=O)C(C)C + [H] (hydrogen atom)	377
C-C	C=CC=[C]C(C)C + [CH]=O (formyl radical)	399
C-H	C=[C]C=C(C=O)C(C)C + [H] (hydrogen atom)	403
C-H	C=C[C]=C(C=O)C(C)C + [H] (hydrogen atom)	421
C-C	C=CC=[C]C=O + C[CH]C (isopropyl radical)	423
C-H	[CH2]C(C)C(C=O)=CC=C + [H] (hydrogen atom)	423
C-H	[CH]=CC=C(C=O)C(C)C + [H] (hydrogen atom)	471
C-C	[CH]=C (vinyl radical) + [CH]=C(C=O)C(C)C	486

### C=CC=C(C=O)C(F)F

bond	radicals formed	bond dissociation enthalpy (kJ/mol)
C-H	C=CC=C(C=O)[C](F)F + [H] (hydrogen atom)	367
C-H	C=CC=C([C]=O)C(F)F + [H] (hydrogen atom)	381
C-C	C=CC=[C]C(F)F + [CH]=O (formyl radical)	409
C-H	C=[C]C=C(C=O)C(F)F + [H] (hydrogen atom)	410
C-F	C=CC=C([CH]F)C=O + [F] (fluorine atom)	424
C-H	C=C[C]=C(C=O)C(F)F + [H] (hydrogen atom)	431
C-C	C=CC=[C]C=O + F[CH]F	440
C-H	[CH]=CC=C(C=O)C(F)F + [H] (hydrogen atom)	473
C-C	[CH]=C (vinyl radical) + [CH]=C(C=O)C(F)F	498

### C=CC=C(C=O)C(N)=O

bond	radicals formed	bond dissociation enthalpy (kJ/mol)
C-H	C=CC=C([C]=O)C(N)=O + [H] (hydrogen atom)	379
C-H	C=[C]C=C(C=O)C(N)=O + [H] (hydrogen atom)	403
C-C	C=CC=[C]C(N)=O + [CH]=O (formyl radical)	412
C-N	C=CC=C([C]=O)C=O + [NH2] (amino radical)	425
C-C	C=CC=[C]C=O + N[C]=O	430
C-H	C=C[C]=C(C=O)C(N)=O + [H] (hydrogen atom)	434
C-H	[CH]=CC=C(C=O)C(N)=O + [H] (hydrogen atom)	467
N-H	C=CC=C(C=O)C([NH])=O + [H] (hydrogen atom)	484
C-C	[CH]=C (vinyl radical) + [CH]=C(C=O)C(N)=O	497